Tautomers (calculated, gas phase, 298.15 K, from a machine-learned potential, ±0.3 kcal/mol)

tautomer A   tautomer B   ΔH (A to B) (kcal/mol)  ΔG (A to B) (kcal/mol)  B at equilibrium (%)
C=COC(O)=CF  C=COC(=O)CF  -25.9                   -26.3                   >99